Computed electron affinities of radicals (isolated molecules, 298.15 K, from a machine-learned potential, ±2 kJ/mol)

| radical | anion | electron affinity (kJ/mol) |
| --- | --- | --- |
| O=C([CH]CC(=O)C(F)F)B(O)O | O=C([CH-]CC(=O)C(F)F)B(O)O | 287.3 |
| O=C(C[CH]C(=O)C(F)F)B(O)O | O=C(C[CH-]C(=O)C(F)F)B(O)O | 328.0 |
| O=C(CCC(=O)[C](F)F)B(O)O | O=C(CCC(=O)[C-](F)F)B(O)O | 282.7 |
| [O]B(O)C(=O)CCC(=O)C(F)F | O=C(CCC(=O)C(F)F)B([O-])O | 338.4 |
| [CH2]C(=O)C#CC | [CH2-]C(=O)C#CC | 194.0 |
| [NH]CCC#CCCl | [NH-]CCC#CCCl | 106.7 |
| CC(C)(C)C1CC[C](S(C)(=O)=O)C1 | CC(C)(C)C1CC[C-](S(C)(=O)=O)C1 | 165.7 |
| [CH2]S(=O)(=O)C1CCC(C(C)(C)C)C1 | [CH2-]S(=O)(=O)C1CCC(C(C)(C)C)C1 | 220.3 |
| C=C[C](O)C(N)=O | C=C[C-](O)C(N)=O | 118.2 |
| C=CC([O])C(N)=O | C=CC([O-])C(N)=O | 266.0 |
| C=CC(O)C([NH])=O | C=CC(O)C([NH-])=O | 331.0 |
| CC(C)CC=CC(=O)[CH]Cc1ccccc1 | CC(C)CC=CC(=O)[CH-]Cc1ccccc1 | 209.2 |
| NCC([O])CC(N)=O | NCC([O-])CC(N)=O | 291.1 |
| NCC(O)[CH]C(N)=O | NCC(O)[CH-]C(N)=O | 198.2 |
| [NH]C(=O)CC(O)CN | [NH-]C(=O)CC(O)CN | 322.9 |
| O=CC(=O)[CH]CO | O=CC(=O)[CH-]CO | 263.2 |
| O=C([CH]c1cccs1)NCC(F)(F)F | O=C([CH-]c1cccs1)NCC(F)(F)F | 203.5 |
| O=C(Cc1cccs1)[N]CC(F)(F)F | O=C(Cc1cccs1)[N-]CC(F)(F)F | 332.5 |
| CP(C)C(=O)[CH]C(=O)c1ccccc1 | CP(C)C(=O)[CH-]C(=O)c1ccccc1 | 313.3 |